Computed bond dissociation enthalpy by substituent (isolated molecules, 298.15 K, machine-learned potential, ±0.02 eV)

substituent: molecule | product | bond dissociation enthalpy (eV)
chloromethyl: CC(C)(C)C(CC=O)CCCl | CC(C)(C)[CH]CCCl + [CH2]C=O | 3.412
allyl: C=CCCC(CC=O)C(C)(C)C | C=CCC[CH]C(C)(C)C + [CH2]C=O | 3.418
formyl: CC(C)(C)C(CC=O)CC=O | CC(C)(C)[CH]CC=O + [CH2]C=O | 3.437
carboxy: CC(C)(C)C(CC=O)CC(=O)O | CC(C)(C)[CH]CC(=O)O + [CH2]C=O | 3.445
H: CC(CC=O)C(C)(C)C | C[CH]C(C)(C)C + [CH2]C=O | 3.460
propynyl: CC#CCC(CC=O)C(C)(C)C | CC#CC[CH]C(C)(C)C + [CH2]C=O | 3.507